Calculated enthalpies of isomers (isolated molecules, 298.15 K)

**C11H11NO3 (±0.011 eV)**

isomer,relative enthalpy (eV)
O=C1[C@H](c2ccccc2)CC[C@H]1[N+](=O)[O-],0.026
O=C1[C@@H]([N+](=O)[O-])CC[C@H]1c1ccccc1,0.000

**C11H11BrF3N (±0.011 eV)**

isomer,relative enthalpy (eV)
CN(/C=C/c1ccc(C(F)(F)F)cc1)CBr,0.000
CN(/C=C\c1ccc(C(F)(F)F)cc1)CBr,0.172

**C11H11F3OS (±0.03 eV)**

isomer,relative enthalpy (eV)
CC(=O)CSCc1ccc(C(F)(F)F)cc1,0.211
CS/C=C\[C@H](O)c1ccc(C(F)(F)F)cc1,0.980
O=C(CCc1ccccc1)SCC(F)(F)F,0.000
Cc1ccc(CSC(=O)CC(F)(F)F)cc1,0.006
Cc1ccc(CC(=S)OCC(F)(F)F)cc1,0.601
CS[C@H](O)/C=C/c1ccc(C(F)(F)F)cc1,0.823

**C12H9N5O3 (±0.04 eV)**

isomer,relative enthalpy (eV)
NC(=O)c1ncncc1[C@H](O)c1ccc2onnc2c1,0.662
O=[N+]([O-])c1cccc2ncc([C@H](O)n3ccnc3)nc12,2.742
N#Cc1[nH]ncc1CC(=O)c1nccnc1CC(=O)O,0.000
COc1c(NC(=O)c2ccncn2)cnc2nocc12,1.640
C=Cc1cc([N+](=O)[O-])ccc1C(=O)Nc1cnncn1,3.480